## Reaction energies (calculated, gas phase, 298.15 K, from a machine-learned potential, ±0.6 kcal/mol)

| reaction | type | reaction enthalpy (kcal/mol) |
| --- | --- | --- |
| N + O=C(O)c1ccncn1 ⇌ NC(=O)c1ccncn1 + O | reverse of the hydrolysis of the C(=O)-N bond | -4.5 |
| NC(=O)c1cc(Cl)ncn1 + Cl ⇌ NC(=O)c1ccncn1 + ClCl | reverse of the chlorination of the aromatic ring | 30.1 |